**Calculated bond strengths of CC(=O)C1CCCC(C(C)=O)O1 (isolated molecules, 298.15 K, some bonds left out, ±0.5 kcal/mol)**

| bond | radicals formed | bond dissociation enthalpy (kcal/mol) |
| --- | --- | --- |
| C-C | acetyl radical, C[C]=O + CC(=O)C1CCC[CH]O1 | 80.5 |
| C-C | methyl radical, [CH3] + CC(=O)C1CCCC([C]=O)O1 | 85.9 |
| C-H | [CH2]C(=O)C1CCCC(C(C)=O)O1 + hydrogen atom, [H] | 95.7 |
| C-H | CC(=O)C1C[CH]CC(C(C)=O)O1 + hydrogen atom, [H] | 99.4 |
| C-H | CC(=O)C1[CH]CCC(C(C)=O)O1 + hydrogen atom, [H] | 100.4 |